Calculated positions (pm), a relaxed molecule. Atoms in the order of the SMILES, hydrogens last

Positions:
C1 -12.3 245.6 37.8
C2 60.7 180.8 -52.8
C3 5.0 75.4 -142.6
S4 71.6 -88.5 -103.0
C5 -36.6 -130.9 31.3
C6 1.3 -259.3 99.9
O7 -130.3 -62.5 64.6
H8 -117.4 223.4 50.7
H9 31.6 320.9 101.5
H10 166.5 202.1 -62.8
H11 31.8 92.6 -246.7
H12 -103.3 69.0 -133.7
H13 62.7 -322.7 36.4
H14 58.0 -234.2 189.5
H15 -89.2 -311.6 129.8

Bonds of each atom but hydrogen, with their lengths:
C1: C2 133.2, H8 108.2, H9 108.0
C2: C1 133.2, C3 149.3, H10 108.4
C3: C2 149.3, S4 181.3, H11 108.9, H12 108.9
S4: C3 181.3, C5 177.6
C5: S4 177.6, C6 150.4, O7 120.7
C6: C5 150.4, H13 108.7, H14 109.0, H15 108.7
O7: C5 120.7

Double bonds: C1=C2, C5=O7

SMILES: C=CCSC(C)=O